Proton affinities, calculated (isolated molecules, 298.15 K, machine-learned potential, ±0.4 kcal/mol)

CN=CC=O

| ion formed | atom | proton affinity (kcal/mol) |
| --- | --- | --- |
| C[NH+]=CC=O | N | 208.1 |
| CN=CC=[OH+] | O | 189.0 |

CN=CCF

| ion formed | atom | proton affinity (kcal/mol) |
| --- | --- | --- |
| C[NH+]=CCF | N | 218.4 |